Distorted molecules: computed positions (Å) and forces (eV/Å, ±0.009); atoms in the order of the SMILES, hydrogens last

O=C1OC[C@@H](Oc2ccccc2)[C@@H]1c1cccs1:

Energy above the relaxed shape: 5.30 eV

30
positions, forces
O 2.15 -2.73 1.07 -3.39 4.63 -4.86
C 1.59 -1.96 0.10 5.33 -6.52 6.53
O 1.73 -2.38 -1.14 -0.75 0.50 -0.30
C 1.12 -1.36 -1.91 1.64 -1.33 -6.17
C 0.26 -0.60 -1.11 -3.03 6.97 1.41
O -1.07 -1.04 -1.04 4.17 -3.47 -3.09
C -1.95 -0.51 -0.30 -3.13 2.02 1.54
C -1.89 0.82 0.19 -2.31 -1.35 0.06
C -3.06 1.28 0.77 0.88 2.20 2.96
C -4.24 0.49 1.09 0.27 4.56 0.04
C -4.35 -0.73 0.58 5.91 -1.53 -3.14
C -3.10 -1.25 -0.20 -4.08 0.69 3.10
C 0.97 -0.65 0.19 0.56 1.15 2.58
C 1.96 0.43 0.52 3.13 1.98 -1.57
C 3.35 0.50 0.22 -3.34 -12.49 -1.59
C 4.01 1.55 0.31 7.45 8.53 2.13
C 3.26 2.59 0.81 -0.19 3.00 -0.36
S 1.66 2.08 0.89 -1.93 0.39 0.81
H 1.97 -0.67 -2.35 -1.82 -1.49 0.63
H 0.46 -1.86 -2.72 1.55 0.71 0.85
H 0.17 0.58 -1.41 0.58 -2.75 0.17
H -1.05 1.45 0.08 0.65 0.46 -0.02
H -2.87 2.34 1.33 -1.11 -2.35 -1.53
H -5.09 1.07 1.52 0.85 -0.89 -0.08
H -5.14 -1.35 0.64 -2.38 -1.70 0.30
H -3.22 -2.29 -0.47 0.57 0.15 -0.51
H 0.40 -0.60 1.08 -1.59 -0.49 0.63
H 3.88 -0.54 0.00 -1.16 2.16 0.27
H 5.17 1.79 0.34 -2.60 -1.25 -0.62
H 3.55 3.71 0.97 -0.73 -2.48 -0.17

C=C[C@@H](F)O/C=C/c1ccc(C)cc1:

Energy above the relaxed shape: 2.58 eV

27
positions, forces
C 1.36 2.02 -5.03 2.10 5.92 -12.02
C 0.34 2.02 -4.41 -6.97 -1.70 7.22
C 0.51 1.25 -3.15 -1.10 -0.35 1.09
F 1.83 0.90 -2.97 -0.07 -0.02 0.11
O 0.09 2.05 -2.09 0.01 -0.07 0.11
C -0.13 1.43 -0.89 0.02 0.03 0.03
C 0.25 0.20 -0.54 0.00 0.02 0.00
C -0.07 -0.39 0.77 -0.01 0.00 0.00
C -1.17 0.01 1.53 0.01 -0.02 0.02
C -1.42 -0.55 2.78 -0.04 0.03 0.00
C -0.59 -1.55 3.30 0.03 -0.01 0.00
C -0.88 -2.18 4.63 -0.01 -0.01 0.01
C 0.50 -1.96 2.53 -0.01 0.02 -0.02
C 0.75 -1.40 1.28 0.00 -0.01 0.01
H 1.13 2.75 -6.21 0.87 -1.97 3.04
H 2.29 1.78 -5.14 4.80 -1.95 0.71
H -0.65 2.42 -4.56 0.31 0.12 -0.39
H -0.05 0.31 -3.14 0.04 -0.03 0.07
H -0.66 2.10 -0.22 -0.01 0.00 0.01
H 0.86 -0.39 -1.20 0.00 0.00 0.00
H -1.86 0.75 1.15 0.00 0.01 0.00
H -2.27 -0.22 3.35 0.02 -0.01 -0.02
H -1.42 -1.50 5.28 0.00 0.00 0.00
H 0.04 -2.47 5.14 0.01 0.00 0.00
H -1.48 -3.08 4.51 0.00 0.01 0.00
H 1.16 -2.74 2.90 0.00 0.00 0.01
H 1.60 -1.73 0.70 0.01 0.00 0.00

CN(C)C/C=C\O[N+](=O)[O-]:

Energy above the relaxed shape: 0.18 eV

20
positions, forces
C 2.58 -0.58 0.65 1.16 -1.01 0.72
N 1.18 -0.91 0.55 0.31 -0.22 -0.96
C 0.47 -0.42 1.69 -0.06 0.14 0.88
C 0.67 -0.34 -0.69 -0.21 0.13 -0.74
C -0.72 -0.85 -0.95 0.80 -0.66 -0.07
C -1.77 -0.10 -1.24 -2.30 -0.76 -0.32
O -1.64 1.26 -1.41 0.34 0.78 0.00
N -2.70 2.03 -0.81 -0.51 -0.04 0.19
O -2.57 3.21 -0.98 0.29 -0.13 -0.14
O -3.58 1.43 -0.25 0.30 -0.12 -0.11
H 2.77 0.51 0.68 0.04 -0.24 0.12
H 3.15 -1.02 -0.19 -0.45 0.36 0.28
H 3.00 -1.09 1.57 -0.38 0.83 -0.77
H 0.56 0.67 1.80 0.01 0.21 0.04
H -0.59 -0.65 1.65 -0.06 -0.12 -0.11
H 0.88 -0.87 2.61 -0.15 0.11 -0.34
H 1.36 -0.61 -1.54 -0.77 0.14 0.97
H 0.64 0.78 -0.66 0.10 -0.50 0.04
H -0.87 -1.95 -0.94 0.09 0.74 0.03
H -2.81 -0.48 -1.44 1.44 0.35 0.31

C=C(C)C(=C)CO/C=C\B(O)O:

Energy above the relaxed shape: 1.29 eV

25
positions, forces
C -0.54 -2.73 -2.03 -10.46 3.00 -1.24
C 0.33 -2.21 -1.33 6.00 1.35 3.07
C 1.64 -2.93 -1.43 0.91 0.15 0.45
C 0.25 -1.03 -0.44 -0.27 0.10 -0.02
C 1.30 -0.60 0.27 -0.03 -0.11 -0.10
C -1.08 -0.33 -0.36 -0.04 -0.01 -0.01
O -1.06 0.80 0.50 0.02 -0.01 0.00
C -0.55 1.95 -0.04 0.01 0.00 -0.02
C -0.31 3.03 0.70 0.00 -0.02 0.00
B -0.53 3.11 2.23 0.01 0.05 0.01
O -0.23 4.29 2.87 0.00 -0.03 -0.03
O -0.98 2.07 2.98 0.01 0.00 0.01
H -0.66 -3.50 -2.66 0.68 -2.75 -1.88
H -1.70 -2.15 -1.97 3.06 -1.67 -0.26
H 2.43 -2.26 -1.80 0.08 -0.02 -0.01
H 1.96 -3.30 -0.46 0.07 -0.03 0.00
H 1.56 -3.77 -2.11 0.02 0.03 0.03
H 2.26 -1.10 0.22 -0.01 0.00 0.00
H 1.23 0.26 0.92 -0.02 -0.01 -0.01
H -1.41 -0.01 -1.35 -0.01 -0.02 -0.01
H -1.83 -1.00 0.05 0.00 0.00 -0.03
H -0.38 1.89 -1.12 -0.01 0.00 0.02
H 0.06 3.89 0.15 0.00 0.01 0.00
H -0.41 4.22 3.81 0.00 0.00 0.02
H -1.16 1.30 2.42 -0.01 -0.02 -0.01

CC#CC1=C[C@@H]1C(=O)O:

Energy above the relaxed shape: 5.54 eV

15
positions, forces
C 2.91 1.39 1.36 1.38 -7.02 1.00
C 1.60 0.52 1.10 29.83 20.37 10.11
C 0.82 -0.03 0.77 -28.63 -20.05 -10.90
C -0.38 -0.82 0.40 -1.10 -2.25 -0.23
C -1.11 -1.97 0.31 2.17 8.36 -0.36
C -1.80 -0.62 -0.25 1.36 -1.50 4.38
C -1.78 -0.48 -1.69 -9.03 7.10 6.39
O -1.16 -0.82 -2.51 6.69 -4.32 -7.72
O -2.89 0.55 -1.97 1.42 -1.56 -1.07
H 2.67 2.29 1.65 -1.52 4.83 1.61
H 3.73 1.49 0.65 -1.10 -0.49 -0.82
H 3.57 0.91 2.25 -1.97 0.94 -1.56
H -1.15 -2.97 0.25 -0.28 -3.51 0.02
H -2.50 -0.14 0.55 0.73 -0.74 -2.55
H -2.88 0.64 -2.97 0.05 -0.15 1.69

C#CCCN(C)/C=C\C1CCC1:

Energy above the relaxed shape: 1.90 eV

29
positions, forces
C 0.19 3.76 -0.87 -0.11 -0.45 0.43
C 0.00 2.91 0.01 0.73 1.97 -1.92
C -0.24 1.89 1.00 3.81 0.20 0.78
C -1.26 0.99 0.59 -2.63 -3.14 -1.88
N -1.49 -0.19 1.39 0.54 -0.48 2.42
C -2.01 0.11 2.80 0.37 -1.54 -2.23
C -0.50 -1.18 1.39 -0.91 -1.53 2.97
C 0.46 -1.54 0.55 1.62 -0.36 -0.71
C 0.89 -0.91 -0.75 -3.29 -0.21 0.28
C 2.09 -1.33 -1.46 5.26 -1.20 1.83
C 1.42 -1.15 -2.77 0.82 -2.36 -2.54
C 0.07 -1.33 -2.11 5.01 3.10 2.30
H 0.38 4.52 -1.66 -0.31 -1.16 1.23
H 0.69 1.26 1.18 -0.77 0.96 -0.35
H -0.45 2.33 1.94 -0.30 0.50 0.83
H -1.14 0.57 -0.43 0.29 0.67 0.34
H -2.21 1.47 0.56 -1.12 0.85 -0.15
H -1.36 0.65 3.43 1.02 0.63 0.49
H -2.88 0.65 2.62 -1.41 0.92 0.10
H -2.27 -0.83 3.30 0.09 0.02 -0.24
H -0.61 -1.87 2.34 0.18 1.39 -2.04
H 1.05 -2.44 0.85 -0.68 0.84 -0.29
H 0.88 0.17 -0.74 -0.11 0.67 0.26
H 3.12 -0.82 -1.16 -2.05 -0.48 -0.90
H 2.37 -2.41 -1.22 -0.79 0.91 -0.54
H 1.60 -0.22 -3.25 -0.08 1.25 -0.14
H 1.71 -1.92 -3.53 -0.35 0.60 0.54
H -0.19 -2.26 -2.01 -1.37 -5.34 0.40
H -0.68 -0.77 -2.43 -3.46 2.76 -1.26